Geometry, computed (gas phase, Å, at the energy minimum)

23
C10H10ClNO
C -0.0132 1.2072 -0.8352
H 0.1902 1.3361 -1.9006
H 0.8572 -1.3445 -1.1525
C 3.0758 0.6430 1.3084
C -3.4804 -1.3415 -0.5216
C 1.4834 -0.7872 -0.4700
C 1.9681 1.2422 0.7161
C -3.4836 0.0799 -0.0445
H -2.6886 -1.8979 -0.0227
O -4.4492 0.6152 0.4596
H 3.6979 1.1883 2.0023
C 3.3718 -0.6754 1.0003
H -4.4482 -1.7883 -0.3198
H 2.8292 -2.4277 -0.1066
H 1.7297 2.2696 0.9583
C 1.1681 0.5402 -0.1789
C -2.2271 0.8783 -0.1994
Cl 4.7452 -1.4343 1.7321
N -1.1959 0.3657 -0.7311
H -3.2599 -1.3717 -1.5875
C 2.5816 -1.4004 0.1159
H -2.2786 1.9045 0.1764
H -0.1735 2.1988 -0.3989

Structure: CC(=O)/C=N/Cc1ccc(Cl)cc1

23
C10H10ClNO
H 1.8477 -3.1045 2.8684
C -1.0738 0.5301 -0.4751
H 1.4012 -0.3626 2.7810
H 0.2343 -0.5685 -1.7657
C -0.9352 2.5395 -2.3862
H -0.8704 -1.5078 0.1501
C -0.3123 0.3539 -1.6273
C -1.6938 2.7408 -1.2404
H -2.3434 1.8775 0.6072
C 1.4908 -1.8538 1.1695
C -1.7575 1.7306 -0.2902
C 0.8387 -0.7140 1.9167
H -2.2243 3.6710 -1.1017
H 2.7809 -3.5360 1.4088
C 2.3935 -2.7181 2.0069
C -1.1334 -0.5442 0.5810
Cl -0.8570 3.7911 -3.5828
O 1.3184 -2.0451 -0.0152
H -2.1451 -0.5930 0.9837
H 0.3413 1.2220 -3.4894
H 3.2188 -2.1185 2.3935
C -0.2426 1.3551 -2.5909
N -0.2766 -0.1453 1.6978

Structure: CC(=O)/C=N\Cc1ccc(Cl)cc1

23
C10H11NO
H 2.2773 -0.6946 -0.2479
H -1.2193 2.6606 -3.7503
C -0.1893 -0.8077 2.0627
C -0.3278 -1.4252 -0.3731
H -1.2792 -1.8683 -0.0595
C -2.0117 1.1342 -2.5091
H 3.5374 0.1243 1.7135
H 0.2515 -2.1875 -0.8960
C 0.5163 -0.3441 3.1697
H -2.6006 -0.5032 -1.1654
C 1.7870 -0.5995 0.7119
C 2.4930 -0.1358 1.8138
C 1.8584 -0.0081 3.0467
H 2.4089 0.3496 3.9051
H -0.1614 1.2286 -3.5673
C -0.8515 1.9041 -3.0653
C 0.4404 -0.9425 0.8294
C -1.7206 0.0006 -1.5767
H 0.0178 -0.2473 4.1238
H -0.2968 2.3656 -2.2494
O -3.1701 1.3873 -2.7694
N -0.5238 -0.3234 -1.3070
H -1.2356 -1.0678 2.1597

Structure: CC(=O)/C=N/Cc1ccccc1

19
C6H9NO3
O -4.2868 1.1441 -1.6612
C -0.0529 -0.1291 -0.5574
H 2.8634 -0.7364 2.3785
H -2.8307 0.2739 0.7887
H -1.7663 2.1593 -1.1118
H 4.1964 -0.3637 1.2579
C 2.2508 -0.2423 0.3933
H 3.3298 -1.9178 1.1676
O -3.6905 0.4242 0.3602
C 3.2314 -0.8490 1.3586
O 2.5477 0.6582 -0.3585
H 0.2613 -0.1035 -1.6028
H 0.9214 -1.8867 0.1601
H -1.7530 0.7593 -2.1904
N -1.1271 0.4223 -0.1702
C -1.9482 1.0845 -1.1674
C 0.8467 -0.8237 0.4086
C -3.4265 0.8850 -0.8691
H 0.4332 -0.7587 1.4153

Structure: CC(=O)C/C=N/CC(=O)O